Calculated reaction enthalpies from bond strengths (isolated molecules, 298.15 K, bond dissociation enthalpies in kJ/mol, from a machine-learned potential, ±2 kJ/mol)

CC(C)C(=O)O + methane (C) -> acetic acid (CC(=O)O) + propane (CCC): ΔH 14.6 kJ/mol
  broken: C-C in CC(C)C(=O)O 380.7, C-H in methane (C) 438.0
  formed: C-C in acetic acid (CC(=O)O) 392.3, C-H in propane (CCC) 411.8

CC(=O)NCC(O)CCN + bromine (BrBr) -> NBr + CC(=O)NCC(O)CCBr: ΔH 48.2 kJ/mol
  broken: N-C in CC(=O)NCC(O)CCN 370.3, Br-Br in bromine (BrBr) 192.5
  formed: N-Br in NBr 217.8, C-Br in CC(=O)NCC(O)CCBr 296.8

CN(C)CC(=O)N(C)CN + water (O) -> methanol (CO) + CN(C)CC(=O)NCN: ΔH 22.5 kJ/mol
  broken: C-N in CN(C)CC(=O)N(C)CN 375.7, O-H in water (O) 496.4
  formed: C-O in methanol (CO) 384.1, N-H in CN(C)CC(=O)NCN 465.5